**Conformers (computed, gas phase, atoms numbered as in the SMILES, hydrogens last, ±0.1 kcal/mol)**

C[Si](C)(C)c1cc(NN)cc2cccnc12:

conformer: shape | ΔE (kcal/mol)
1: C1-Si2-C5-C6 1°; C6-C7-N8-N9 -162°; C7-N8-N9-H28 35° | 0.00
2: C1-Si2-C5-C6 -118°; C6-C7-N8-N9 164°; C7-N8-N9-H28 -91° | 1.17
3: C1-Si2-C5-C6 -119°; C6-C7-N8-N9 -33°; C7-N8-N9-H28 -92° | 2.08

COc1ccc(C(=O)CCC(=O)C(=O)O)cc1:

1: C1-O2-C3-C4 179°; C5-C6-C7-O8 -2°; C6-C7-C9-C10 -174°; C7-C9-C10-C11 -60°; C9-C10-C11-O12 -41°; hydrogen bond O15-H···O12 2.01 Å | 0.00
2: C1-O2-C3-C4 0°; C5-C6-C7-O8 -178°; C6-C7-C9-C10 -180°; C7-C9-C10-C11 65°; C9-C10-C11-O12 20°; hydrogen bond O15-H···O12 2.02 Å | 0.16
3: C1-O2-C3-C4 -1°; C5-C6-C7-O8 3°; C6-C7-C9-C10 169°; C7-C9-C10-C11 44°; C9-C10-C11-O12 -142°; hydrogen bond O15-H···O12 2.00 Å | 0.28
4: C1-O2-C3-C4 179°; C5-C6-C7-O8 -4°; C6-C7-C9-C10 -169°; C7-C9-C10-C11 -44°; C9-C10-C11-O12 142°; hydrogen bond O15-H···O12 2.00 Å | 0.31
5: C1-O2-C3-C4 179°; C5-C6-C7-O8 0°; C6-C7-C9-C10 180°; C7-C9-C10-C11 180°; C9-C10-C11-O12 1°; hydrogen bond O15-H···O12 2.01 Å | 1.53

C#CCC(=O)/C=C/[C@H](O)N(C)C:

1: C2-C3-C4-O5 117°; C3-C4-C6-C7 -3°; C6-C7-C8-O9 2°; C7-C8-O9-H19 -169°; C7-C8-N10-C11 51° | 0.00
2: C2-C3-C4-O5 -131°; C3-C4-C6-C7 -179°; C6-C7-C8-O9 -10°; C7-C8-O9-H19 -55°; C7-C8-N10-C11 -170° | 0.05
3: C2-C3-C4-O5 -127°; C3-C4-C6-C7 -179°; C6-C7-C8-O9 4°; C7-C8-O9-H19 -168°; C7-C8-N10-C11 50° | 0.14
4: C2-C3-C4-O5 -116°; C3-C4-C6-C7 4°; C6-C7-C8-O9 -10°; C7-C8-O9-H19 -55°; C7-C8-N10-C11 -168° | 0.30
5: C2-C3-C4-O5 -115°; C3-C4-C6-C7 3°; C6-C7-C8-O9 2°; C7-C8-O9-H19 -170°; C7-C8-N10-C11 51° | 0.61